**Calculated bond lengths and angles (gas phase, atoms numbered as in the SMILES, hydrogens last)**

CN[C@]12CN[C@H](Cl)O[C@@]1(P(C)C)CC[C@H]2C(C)C

| bond | length (Å) |
| --- | --- |
| C1-N2 | 1.455 |
| N2-C3 | 1.468 |
| C3-C4 | 1.524 |
| C4-N5 | 1.451 |
| N5-C6 | 1.396 |
| C6-Cl7 | 1.934 |
| C6-O8 | 1.350 |
| O8-C9 | 1.473 |
| C9-P10 | 1.870 |
| P10-C11 | 1.829 |
| P10-C12 | 1.840 |
| C9-C13 | 1.529 |
| C13-C14 | 1.521 |
| C14-C15 | 1.529 |
| C15-C16 | 1.532 |
| C16-C17 | 1.528 |
| C16-C18 | 1.527 |
| C9-C3 | 1.580 |
| C15-C3 | 1.571 |

| angle | value (degrees) |
| --- | --- |
| C1-N2-C3 | 119.6 |
| N2-C3-C4 | 104.7 |
| N2-C3-C9 | 110.5 |
| N2-C3-C15 | 115.6 |
| C4-C3-C9 | 108.6 |
| C4-C3-C15 | 113.1 |
| C9-C3-C15 | 104.4 |
| C3-C4-N5 | 109.5 |
| C4-N5-C6 | 111.6 |
| N5-C6-Cl7 | 109.8 |
| N5-C6-O8 | 114.8 |
| Cl7-C6-O8 | 109.4 |
| C6-O8-C9 | 125.3 |
| O8-C9-P10 | 109.8 |

CN[C@]12COCC[C@H]1NCc1[nH]ccc12

| bond | length (Å) |
| --- | --- |
| C1-N2 | 1.456 |
| N2-C3 | 1.464 |
| C3-C4 | 1.534 |
| C4-O5 | 1.408 |
| O5-C6 | 1.417 |
| C6-C7 | 1.518 |
| C7-C8 | 1.524 |
| C8-N9 | 1.467 |
| N9-C10 | 1.461 |
| C10-C11 | 1.494 |
| C11:N12 | 1.369 |
| N12:C13 | 1.374 |
| C13:C14 | 1.372 |
| C14:C15 | 1.427 |
| C8-C3 | 1.552 |
| C15:C11 | 1.371 |
| C15-C3 | 1.505 |

| angle | value (degrees) |
| --- | --- |
| C1-N2-C3 | 116.0 |
| N2-C3-C4 | 107.7 |
| N2-C3-C8 | 108.8 |
| N2-C3-C15 | 114.3 |
| C4-C3-C8 | 108.8 |
| C4-C3-C15 | 108.5 |
| C8-C3-C15 | 108.6 |
| C3-C4-O5 | 114.1 |
| C4-O5-C6 | 110.7 |
| O5-C6-C7 | 111.4 |
| C6-C7-C8 | 111.5 |
| C7-C8-N9 | 110.5 |
| C7-C8-C3 | 109.6 |
| N9-C8-C3 | 113.9 |